**Computed isomers (isolated molecules, 298.15 K)**

C11H16O (±0.5 kcal/mol):

isomer: enthalpy above the lowest of these (kcal/mol)
- C#CC[C@H]1CC[C@H](C(C)C)C1=O: 11.1
- C=C(C)[C@H]1CC[C@H](C2CC2)C1=O: 7.0
- C=C[C@H]1C[C@@H](C2CC2)CCC1=O: 6.3
- C=CC[C@H]1CC[C@H](CC=C)C1=O: 2.1
- C=CC[C@H]1CC[C@H](C(=C)C)C1=O: 0.0

C15H12N2 (±0.3 kcal/mol):

- N#Cc1cccc(/C=C\c2ccc(N)cc2)c1: 2.8
- N#Cc1cccc(/C=C/c2ccc(N)cc2)c1: 0.0

C15H14N2 (±0.7 kcal/mol):

- CN(C)c1ccc(-c2ccc(C#N)cc2)cc1: 26.5
- Nc1c[nH]c2cc(Cc3ccccc3)ccc12: 13.1
- NCc1c[nH]c2cc(-c3ccccc3)ccc12: 11.6
- NCc1ccc2c(-c3ccccc3)c[nH]c2c1: 11.5
- Nc1ccc2c(Cc3ccccc3)c[nH]c2c1: 8.8
- Nc1cccc2cc(Cc3ccccc3)[nH]c12: 7.2
- Cc1ccc2nc(Cc3ccccc3)[nH]c2c1: 1.1
- CCc1nc2ccc(-c3ccccc3)cc2[nH]1: 0.0

C12H14OS (±0.2 kcal/mol):

- C=C(C)[C@H]1CC[C@H](c2cccs2)C1=O: 0.4
- C=C(C)[C@H]1CC[C@@H](c2cccs2)C1=O: 0.0

C11H11N (±0.2 kcal/mol):

- CC/C=C\c1cccc(C#N)c1: 1.9
- CC/C=C/c1cccc(C#N)c1: 0.0

C8H7ClN2 (±0.2 kcal/mol):

- Cl/N=C\C=C/c1ccncc1: 3.7
- Cl/N=C/C=C\c1ccncc1: 2.8
- Cl/N=C\C=C\c1ccncc1: 0.8
- Cl/N=C/C=C/c1ccncc1: 0.0